Enthalpies of isomers, computed (gas phase, 298.15 K)

C7H13O3P (±0.2 kcal/mol)

isomer,ΔH relative to the lowest isomer listed (kcal/mol)
CO/C(O)=C/C(=O)CP(C)C,0.0
CO/C(O)=C\C(=O)CP(C)C,14.3

C8H15BO3 (±0.2 kcal/mol)

isomer,ΔH relative to the lowest isomer listed (kcal/mol)
C=C[C@H](O/C=C/C(C)C)B(O)O,0.8
C=C[C@H](O/C=C\C(C)C)B(O)O,0.0

C8H14O3Si (±0.2 kcal/mol)

isomer,ΔH relative to the lowest isomer listed (kcal/mol)
C[Si](C)(C)CC(=O)/C=C(\O)C=O,0.0
C[Si](C)(C)CC(=O)/C=C(/O)C=O,5.3

C9H15F2N (±0.5 kcal/mol)

isomer,ΔH relative to the lowest isomer listed (kcal/mol)
CN(C)[C@H]1C=CCC[C@@H]1C(F)F,20.4
FC(F)[C@H]1CN[C@@H]2CCC[C@@H]2C1,0.0
CN(C)[C@H]1CCC=C[C@@H]1C(F)F,20.8
FC(F)[C@H]1NCC[C@H]2CCC[C@@H]21,0.7

C9H12O2S (±0.5 kcal/mol)

isomer,ΔH relative to the lowest isomer listed (kcal/mol)
CSCOCOc1ccccc1,3.0
CC(=O)CCOCc1cccs1,0.0
COc1ccc(COCS)cc1,7.2

C11H12O3 (±0.2 kcal/mol)

isomer,ΔH relative to the lowest isomer listed (kcal/mol)
O=C(O)C[C@H]1C[C@H]1Oc1ccccc1,0.0
O=C(O)C[C@H]1C[C@@H]1Oc1ccccc1,1.5

C6H14N2O (±0.19 kcal/mol)

isomer,ΔH relative to the lowest isomer listed (kcal/mol)
N[C@H]1CCC[C@H](CO)N1,1.7
N[C@H]1CCC[C@@H](CO)N1,0.0

C13H19NO2 (±0.3 kcal/mol)

isomer,ΔH relative to the lowest isomer listed (kcal/mol)
C#C[C@]12CCC[C@H]1OCC[C@@H](C(N)=O)CC2,0.0
C#C[C@]12CCC[C@@H]1OCC[C@@H](C(N)=O)CC2,1.6
C#C[C@]12CCC[C@H]1OCC[C@H](C(N)=O)CC2,1.7
C#C[C@]12CCC[C@@H]1OCC[C@H](C(N)=O)CC2,3.0